**Calculated conformers (isolated molecules, atoms numbered as in the SMILES, hydrogens last, ±0.004 eV)**

CP(C)[C@H]1COc2nnsc2[C@H](P(C)C)C1

conformer: shape, energy above the lowest (eV)
- 1: C1-P2-C4-C5 168°; C11-C12-P13-C14 69°, 0.000
- 2: C1-P2-C4-C5 -87°; C11-C12-P13-C14 -28°, 0.006
- 3: C1-P2-C4-C5 61°; C11-C12-P13-C14 -29°, 0.016
- 4: C1-P2-C4-C5 -71°; C11-C12-P13-C14 70°, 0.035
- 5: C1-P2-C4-C5 170°; C11-C12-P13-C14 71°, 0.044

CP(C)[C@H]1CS[C@H](C#N)C[C@H]2CCCS[C@@]21P(C)C

- 1: C1-P2-C4-C5 127°; S15-C16-P17-C18 57°, 0.000
- 2: C1-P2-C4-C5 -30°; S15-C16-P17-C18 71°, 0.023
- 3: C1-P2-C4-C5 67°; S15-C16-P17-C18 67°, 0.078
- 4: C1-P2-C4-C5 -26°; S15-C16-P17-C18 -46°, 0.227

CP(C)[C@H]1CS[C@H](C#N)C[C@@H]2CCCS[C@]21P(C)C

- 1: C1-P2-C4-C5 65°; S15-C16-P17-C18 135°; C10 on C11 equatorial; P17 on C16 axial; C4 on C16 equatorial, 0.000
- 2: C1-P2-C4-C5 136°; S15-C16-P17-C18 55°; C10 on C11 equatorial; P17 on C16 axial; C4 on C16 equatorial, 0.079
- 3: C1-P2-C4-C5 -29°; S15-C16-P17-C18 136°, 0.124
- 4: C1-P2-C4-C5 137°; S15-C16-P17-C18 146°; C10 on C11 equatorial; P17 on C16 axial; C4 on C16 equatorial, 0.135

CP(C)[C@H]1CS[C@H](S(N)(=O)=O)CN([C@H](O)[C@H]2CCCCCO2)C1

- 1: C1-P2-C4-C5 57°; S6-C7-S8-N9 -60°; C7-S8-N9-H34 111°; C12-N13-C14-O15 -160°; N13-C14-O15-H39 -63°, 0.000
- 2: C1-P2-C4-C5 -54°; S6-C7-S8-N9 53°; C7-S8-N9-H34 -60°; C12-N13-C14-O15 -71°; N13-C14-O15-H39 -98°; hydrogen bond O15-H···O22 2.01 Å, 0.034
- 3: C1-P2-C4-C5 158°; S6-C7-S8-N9 -63°; C7-S8-N9-H34 96°; C12-N13-C14-O15 -74°; N13-C14-O15-H39 73°, 0.036
- 4: C1-P2-C4-C5 -56°; S6-C7-S8-N9 -49°; C7-S8-N9-H34 -123°; C12-N13-C14-O15 -151°; N13-C14-O15-H39 47°, 0.052
- 5: C1-P2-C4-C5 163°; S6-C7-S8-N9 68°; C7-S8-N9-H34 127°; C12-N13-C14-O15 50°; N13-C14-O15-H39 -172°; hydrogen bond O15-H···O22 2.16 Å, 0.080

CP(C)[C@H]1CS[C@H](S(N)(=O)=O)CN([C@H](O)[C@@H]2CCCCCO2)C1

- 1: C1-P2-C4-C5 63°; S6-C7-S8-N9 -48°; C7-S8-N9-H34 104°; C12-N13-C14-O15 -138°; N13-C14-O15-H39 -160°; hydrogen bond O15-H···O22 2.00 Å, 0.000
- 2: C1-P2-C4-C5 50°; S6-C7-S8-N9 53°; C7-S8-N9-H34 -60°; C12-N13-C14-O15 66°; N13-C14-O15-H39 -157°; hydrogen bond O15-H···O22 2.15 Å, 0.020
- 3: C1-P2-C4-C5 51°; S6-C7-S8-N9 70°; C7-S8-N9-H34 -106°; C12-N13-C14-O15 67°; N13-C14-O15-H39 -165°; hydrogen bond O15-H···O22 2.08 Å, 0.028
- 4: C1-P2-C4-C5 174°; S6-C7-S8-N9 -46°; C7-S8-N9-H34 -67°; C12-N13-C14-O15 -63°; N13-C14-O15-H39 -59°, 0.072
- 5: C1-P2-C4-C5 179°; S6-C7-S8-N9 40°; C7-S8-N9-H34 65°; C12-N13-C14-O15 -164°; N13-C14-O15-H39 -64°, 0.091

CP(C)[C@H]1CS[C@H](S(N)(=O)=O)CN([C@@H](O)[C@H]2CCCCCO2)C1

- 1: C1-P2-C4-C5 74°; S6-C7-S8-N9 169°; C7-S8-N9-H34 119°; C12-N13-C14-O15 74°; N13-C14-O15-H39 165°; hydrogen bond O15-H···O22 2.08 Å, 0.000
- 2: C1-P2-C4-C5 172°; S6-C7-S8-N9 -61°; C7-S8-N9-H34 -73°; C12-N13-C14-O15 -62°; N13-C14-O15-H39 158°; hydrogen bond O15-H···O22 2.09 Å, 0.013
- 3: C1-P2-C4-C5 -60°; S6-C7-S8-N9 -175°; C7-S8-N9-H34 113°; C12-N13-C14-O15 78°; N13-C14-O15-H39 164°; hydrogen bond O15-H···O22 2.09 Å, 0.062
- 4: C1-P2-C4-C5 52°; S6-C7-S8-N9 174°; C7-S8-N9-H34 -115°; C12-N13-C14-O15 71°; N13-C14-O15-H39 168°; hydrogen bond O15-H···O22 2.11 Å, 0.122
- 5: C1-P2-C4-C5 -51°; S6-C7-S8-N9 57°; C7-S8-N9-H34 135°; C12-N13-C14-O15 74°; N13-C14-O15-H39 146°; hydrogen bond O15-H···O22 2.07 Å, 0.140